## Conformers (computed, gas phase, atoms numbered as in the SMILES, hydrogens last, from a machine-learned potential, ±0.4 kJ/mol)

### c1cc(N[C@@H]2CCC[C@@H]3CC[C@H]32)c[nH]1

conformer: shape | ΔE (kJ/mol)
1: C2-C3-N4-C5 -170°; C3-N4-C5-C6 -83°; N4 on C5 equatorial; C10 on C9 equatorial; C11 on C12 equatorial | 0.00
2: C2-C3-N4-C5 -159°; C3-N4-C5-C6 -173°; N4 on C5 equatorial; C10 on C9 equatorial; C11 on C12 equatorial | 0.87
3: C2-C3-N4-C5 -52°; C3-N4-C5-C6 -61°; N4 on C5 equatorial; C10 on C9 equatorial; C11 on C12 equatorial | 2.50
4: C2-C3-N4-C5 146°; C3-N4-C5-C6 82°; N4 on C5 equatorial; C10 on C9 equatorial; C11 on C12 equatorial | 11.66
5: C2-C3-N4-C5 -163°; C3-N4-C5-C6 180° | 18.31

### c1cc(NC2CCCCCC2)c2snnc2c1

1: C2-C3-N4-C5 15°; C3-N4-C5-C6 65° | 0.00
2: C2-C3-N4-C5 19°; C3-N4-C5-C6 -169° | 1.20
3: C2-C3-N4-C5 26°; C3-N4-C5-C6 -174° | 5.13
4: C2-C3-N4-C5 20°; C3-N4-C5-C6 66° | 5.84
5: C2-C3-N4-C5 12°; C3-N4-C5-C6 -83° | 6.38

### c1cc(N[C@@H]2CNCOC2)c2c3c(ncc2c1)CCC3

1: C2-C3-N4-C5 13°; C3-N4-C5-C6 -169°; N4 on C5 equatorial | 0.00
2: C2-C3-N4-C5 26°; C3-N4-C5-C6 -177°; N4 on C5 axial | 4.76
3: C2-C3-N4-C5 102°; C3-N4-C5-C6 -63°; N4 on C5 axial | 14.04
4: C2-C3-N4-C5 50°; C3-N4-C5-C6 -175°; N4 on C5 axial | 17.99